Electron affinities of radicals, calculated (isolated molecules, 298.15 K, machine-learned potential, ±2 kJ/mol):

radical	anion	electron affinity (kJ/mol)
[C]#CC1C=CC2=CC=CC21	[C-]#CC1C=CC2=CC=CC21	302